**Geometry and vibrations, computed (gas phase, Å, at the energy minimum)**

**N/C=C\F, C2H4FN**

Frequencies (harmonic, cm-1): 236, 315, 511, 676, 710, 727, 887, 1022, 1101, 1204, 1314, 1408, 1656, 1752, 3222, 3269, 3565, 3670
Zero-point energy: 163 kJ/mol
Entropy at 298.15 K (vibrations below 60 cm^-1 counted as 60): 281.4 J/(mol K)
Rotational constants (GHz): 19.471, 6.019, 4.622

8
C2H4FN
N 0.9695 -0.6508 -0.4871
H -1.5664 1.3535 0.6029
C 0.2973 0.4021 0.1284
H 0.3931 -1.4644 -0.6303
F -1.8122 -0.4763 -0.2769
H 1.8420 -0.8908 -0.0485
H 0.9013 1.2100 0.5110
C -1.0245 0.5167 0.2005

**N/C=C/c1cccs1, C6H7NS**

Frequencies (harmonic, cm-1): 52, 133, 139, 302, 344, 376, 399, 506, 581, 626, 645, 692, 702, 767, 804, 842, 869, 908, 951, 1061, 1074, 1099, 1197, 1241, 1273, 1337, 1349, 1403, 1486, 1566, 1655, 1721, 3151, 3172, 3206, 3224, 3257, 3565, 3673
Zero-point energy: 307 kJ/mol
Entropy at 298.15 K (vibrations below 60 cm^-1 counted as 60): 367.8 J/(mol K)
Rotational constants (GHz): 4.984, 1.004, 0.836

15
C6H7NS
S -0.4162 1.6395 -0.6938
H -3.2685 -2.1198 1.0700
C 0.3704 0.2135 -0.1148
N -2.3412 -1.9246 1.4055
H 3.1317 1.7254 -1.2729
C 1.7201 0.2869 -0.3530
C -0.3381 -0.8787 0.5237
C -1.6664 -0.9323 0.7053
H -2.3020 -0.1292 0.3527
H -1.8133 -2.7689 1.5549
H 1.0634 3.2789 -1.7319
C 1.0602 2.3149 -1.2533
H 0.2822 -1.6946 0.8784
C 2.1143 1.4878 -1.0041
H 2.4033 -0.4988 -0.0666